Computed proton affinities (isolated molecules, 298.15 K, from a machine-learned potential, ±2 kJ/mol):

**O=CC=Cc1ccccc1**

| ion formed | atom | proton affinity (kJ/mol) |
| --- | --- | --- |
| [OH+]=CC=Cc1ccccc1 | O | 871 |

**NC(=O)c1ccc2ccc([N+](=O)[O-])nc2c1**

| ion formed | atom | proton affinity (kJ/mol) |
| --- | --- | --- |
| NC(=O)c1ccc2ccc([N+](=O)[O-])[nH+]c2c1 | N | 889 |
| NC(=[OH+])c1ccc2ccc([N+](=O)[O-])nc2c1 | O | 864 |